**Isomers (computed, isolated molecules, 298.15 K)**

C7H8N2 (±1.7 kJ/mol):

{"isomer": "c1cnc2c(c1)CCN2", "relative_enthalpy_kj_per_mol": 0}
{"isomer": "C#C[C@H]1CCCN1C#N", "relative_enthalpy_kj_per_mol": 246}
{"isomer": "c1cc2c(cn1)NCC2", "relative_enthalpy_kj_per_mol": 25}
{"isomer": "c1cnc2c(n1)CCC2", "relative_enthalpy_kj_per_mol": 15}
{"isomer": "CCC#Cc1cc[nH]n1", "relative_enthalpy_kj_per_mol": 202}
{"isomer": "c1ncc2c(n1)CCC2", "relative_enthalpy_kj_per_mol": 3}

C5H8FNO2S (±0.8 kJ/mol):

{"isomer": "CS(=O)(=O)/N=C/C=C\\CF", "relative_enthalpy_kj_per_mol": 6}
{"isomer": "CS(=O)(=O)/N=C\\C=C/CF", "relative_enthalpy_kj_per_mol": 20}
{"isomer": "CS(=O)(=O)/N=C/C=C/CF", "relative_enthalpy_kj_per_mol": 0}
{"isomer": "CS(=O)(=O)/N=C\\C=C\\CF", "relative_enthalpy_kj_per_mol": 10}

C12H19NO2SSi (±1.1 kJ/mol):

{"isomer": "C[Si](C)(C)[C@H]1C[C@H]1NS(=O)(=O)c1ccccc1", "relative_enthalpy_kj_per_mol": 3}
{"isomer": "C[Si](C)(C)[C@H]1C[C@@H]1NS(=O)(=O)c1ccccc1", "relative_enthalpy_kj_per_mol": 0}